Effects of one substituent, computed (isolated molecules, 298.15 K, machine-learned potential, ±2 kJ/mol)

Bond dissociation enthalpy:

| substituent | molecule | product | bond dissociation enthalpy (kJ/mol) |
| --- | --- | --- | --- |
| fluoro | NC(F)C(=O)NCC(=O)O | [NH]C(F)C(=O)NCC(=O)O + [H] | 423 |
| carbamoyl | NC(=O)C(N)C(=O)NCC(=O)O | [NH]C(C(N)=O)C(=O)NCC(=O)O + [H] | 428 |
| cyano | N#CC(N)C(=O)NCC(=O)O | N#CC([NH])C(=O)NCC(=O)O + [H] | 430 |
| phenyl | NC(C(=O)NCC(=O)O)c1ccccc1 | [NH]C(C(=O)NCC(=O)O)c1ccccc1 + [H] | 423 |
| ethyl | CCC(N)C(=O)NCC(=O)O | CCC([NH])C(=O)NCC(=O)O + [H] | 423 |
| benzyl | NC(Cc1ccccc1)C(=O)NCC(=O)O | [NH]C(Cc1ccccc1)C(=O)NCC(=O)O + [H] | 422 |
| chloro | NC(Cl)C(=O)NCC(=O)O | [NH]C(Cl)C(=O)NCC(=O)O + [H] | 440 |
| vinyl | C=CC(N)C(=O)NCC(=O)O | C=CC([NH])C(=O)NCC(=O)O + [H] | 425 |
| methoxycarbonyl | COC(=O)C(N)C(=O)NCC(=O)O | COC(=O)C([NH])C(=O)NCC(=O)O + [H] | 431 |
| carboxy | NC(C(=O)O)C(=O)NCC(=O)O | [NH]C(C(=O)O)C(=O)NCC(=O)O + [H] | 431 |
| 4-pyridyl | NC(C(=O)NCC(=O)O)c1ccncc1 | [NH]C(C(=O)NCC(=O)O)c1ccncc1 + [H] | 429 |
| H | NCC(=O)NCC(=O)O | [NH]CC(=O)NCC(=O)O + [H] | 419 |
| ethynyl | C#CC(N)C(=O)NCC(=O)O | C#CC([NH])C(=O)NCC(=O)O + [H] | 425 |
| methyl | CC(N)C(=O)NCC(=O)O | CC([NH])C(=O)NCC(=O)O + [H] | 423 |
| methoxy | COC(N)C(=O)NCC(=O)O | COC([NH])C(=O)NCC(=O)O + [H] | 423 |
| formyl | NC(C=O)C(=O)NCC(=O)O | [NH]C(C=O)C(=O)NCC(=O)O + [H] | 428 |
| cyclopropyl | NC(C(=O)NCC(=O)O)C1CC1 | [NH]C(C(=O)NCC(=O)O)C1CC1 + [H] | 424 |
| mercapto | NC(S)C(=O)NCC(=O)O | [NH]C(S)C(=O)NCC(=O)O + [H] | 422 |
| isopropyl | CC(C)C(N)C(=O)NCC(=O)O | CC(C)C([NH])C(=O)NCC(=O)O + [H] | 425 |
| acetyl | CC(=O)C(N)C(=O)NCC(=O)O | CC(=O)C([NH])C(=O)NCC(=O)O + [H] | 434 |

Deprotonation enthalpy:

| substituent | molecule | product | deprotonation enthalpy (kJ/mol) |
| --- | --- | --- | --- |
| chloro | COC(=O)c1c[nH]c2cc(Cl)ccc12 | COC(=O)c1c[n-]c2cc(Cl)ccc12 | 1392 |
| methoxycarbonyl | COC(=O)c1ccc2c(C(=O)OC)c[nH]c2c1 | COC(=O)c1ccc2c(C(=O)OC)c[n-]c2c1 | 1389 |
| methylthio | COC(=O)c1c[nH]c2cc(SC)ccc12 | COC(=O)c1c[n-]c2cc(SC)ccc12 | 1397 |
| formyl | COC(=O)c1c[nH]c2cc(C=O)ccc12 | COC(=O)c1c[n-]c2cc(C=O)ccc12 | 1376 |
| bromo | COC(=O)c1c[nH]c2cc(Br)ccc12 | COC(=O)c1c[n-]c2cc(Br)ccc12 | 1389 |
| vinyl | C=Cc1ccc2c(C(=O)OC)c[nH]c2c1 | C=Cc1ccc2c(C(=O)OC)c[n-]c2c1 | 1402 |
| cyclopropyl | COC(=O)c1c[nH]c2cc(C3CC3)ccc12 | COC(=O)c1c[n-]c2cc(C3CC3)ccc12 | 1414 |
| methylsulfonyl | COC(=O)c1c[nH]c2cc(S(C)(=O)=O)ccc12 | COC(=O)c1c[n-]c2cc(S(C)(=O)=O)ccc12 | 1366 |
| methyl | COC(=O)c1c[nH]c2cc(C)ccc12 | COC(=O)c1c[n-]c2cc(C)ccc12 | 1417 |
| tert-butyl | COC(=O)c1c[nH]c2cc(C(C)(C)C)ccc12 | COC(=O)c1c[n-]c2cc(C(C)(C)C)ccc12 | 1414 |
| H | COC(=O)c1c[nH]c2ccccc12 | COC(=O)c1c[n-]c2ccccc12 | 1413 |
| nitro | COC(=O)c1c[nH]c2cc([N+](=O)[O-])ccc12 | COC(=O)c1c[n-]c2cc([N+](=O)[O-])ccc12 | 1360 |
| dimethylamino | COC(=O)c1c[nH]c2cc(N(C)C)ccc12 | COC(=O)c1c[n-]c2cc(N(C)C)ccc12 | 1418 |
| hydroxy | COC(=O)c1c[nH]c2cc(O)ccc12 | COC(=O)c1c[n-]c2cc(O)ccc12 | 1413 |
| cyano | COC(=O)c1c[nH]c2cc(C#N)ccc12 | COC(=O)c1c[n-]c2cc(C#N)ccc12 | 1365 |
| amino | COC(=O)c1c[nH]c2cc(N)ccc12 | COC(=O)c1c[n-]c2cc(N)ccc12 | 1423 |
| acetyl | COC(=O)c1c[nH]c2cc(C(C)=O)ccc12 | COC(=O)c1c[n-]c2cc(C(C)=O)ccc12 | 1384 |
| fluoro | COC(=O)c1c[nH]c2cc(F)ccc12 | COC(=O)c1c[n-]c2cc(F)ccc12 | 1400 |
| ethyl | CCc1ccc2c(C(=O)OC)c[nH]c2c1 | CCc1ccc2c(C(=O)OC)c[n-]c2c1 | 1415 |
| carbamoyl | COC(=O)c1c[nH]c2cc(C(N)=O)ccc12 | COC(=O)c1c[n-]c2cc(C(N)=O)ccc12 | 1388 |

Hydration of the carbonyl group with O:

| substituent | molecule | product | reaction enthalpy (kJ/mol) |
| --- | --- | --- | --- |
| methyl | CC(=O)CCC(=O)O | CC(O)(O)CCC(=O)O | -25 |
| carboxy | O=C(O)CCC(=O)C(=O)O | O=C(O)CCC(O)(O)C(=O)O | -31 |
| benzyl | O=C(O)CCC(=O)Cc1ccccc1 | O=C(O)CCC(O)(O)Cc1ccccc1 | -29 |
| 2-hydroxyethyl | O=C(O)CCC(=O)CCO | O=C(O)CCC(O)(O)CCO | -27 |
| H | O=CCCC(=O)O | O=C(O)CCC(O)O | -32 |
| 4-chlorophenyl | O=C(O)CCC(=O)c1ccc(Cl)cc1 | O=C(O)CCC(O)(O)c1ccc(Cl)cc1 | -19 |